Distorted molecules, calculated positions (bohr), relaxed positions (bohr), forces (hartree/bohr, ±0.00018) and work on the way back, half of force times distance (hartree). Atoms in the order of the SMILES, hydrogens last

# C=CO[C@@H]([SiH3])/C=C\C(N)=O

{"atoms": ["C", "C", "O", "C", "Si", "C", "C", "C", "N", "O", "H", "H", "H", "H", "H", "H", "H", "H", "H", "H", "H"],
 "positions": [[1.0, -4.63, 3.466], [1.895, -5.279, 1.383], [1.427, -3.748, -0.7], [0.628, -1.383, -0.193], [2.708, 0.894, 1.589], [-0.173, -0.291, -2.677], [-1.624, 1.959, -3.212], [-2.502, 3.643, -1.391], [-4.083, 5.248, -1.997], [-1.982, 3.11, 1.259], [1.454, -6.239, 4.976], [0.177, -3.051, 4.382], [2.84, -6.818, 0.388], [-1.439, -1.611, 0.896], [5.242, -0.422, 1.462], [1.814, 1.588, 4.457], [3.128, 3.451, 0.188], [0.618, -0.993, -4.622], [-1.649, 2.601, -5.395], [-4.836, 6.816, -0.596], [-4.371, 5.885, -3.897]],
 "relaxed_positions": [[1.128, -4.783, 3.637], [1.837, -5.199, 1.252], [1.559, -3.66, -0.765], [0.449, -1.233, -0.274], [2.706, 0.949, 1.554], [-0.205, -0.189, -2.804], [-1.553, 1.9, -3.279], [-2.557, 3.481, -1.22], [-4.047, 5.439, -1.937], [-2.074, 3.07, 1.009], [1.51, -6.232, 5.015], [0.199, -3.083, 4.271], [2.762, -6.932, 0.693], [-1.27, -1.46, 0.85], [5.161, -0.386, 1.613], [1.879, 1.422, 4.164], [3.058, 3.337, 0.166], [0.528, -1.273, -4.381], [-1.905, 2.459, -5.213], [-4.737, 6.585, -0.595], [-4.433, 5.785, -3.756]],
 "forces": [[0.001, -0.066, 0.1637], [0.0142, 0.011, -0.1419], [0.0383, -0.0293, -0.016], [-0.099, 0.0236, 0.0027], [0.0048, 0.0384, 0.0269], [-0.0169, 0.0658, -0.0622], [0.0706, -0.0639, -0.0585], [0.0674, -0.1036, 0.1805], [-0.1191, 0.1857, -0.0196], [-0.0178, 0.0285, -0.1253], [-0.0115, 0.037, -0.0272], [-0.007, 0.0143, -0.0114], [-0.002, -0.0102, 0.0325], [0.0479, 0.0148, -0.0172], [-0.008, 0.0037, 0.0059], [0.0144, -0.0141, -0.0369], [-0.0045, -0.0237, 0.0099], [-0.0125, -0.0013, 0.047], [-0.0043, -0.018, 0.0543], [0.0351, -0.0696, -0.0476], [0.0092, -0.0231, 0.0403]],
 "work": [[0.0191], [0.0093], [0.0018], [0.0105], [0.0006], [0.0076], [0.0064], [0.022], [0.015], [0.0159], [-0.0007], [0.0003], [0.0056], [0.0056], [0.0008], [0.007], [0.0014], [0.0064], [0.0068], [0.0098], [0.0037]]}

Sum of the work: 0.1548 hartree. Energy above the relaxed shape: 0.1699 hartree

# O=c1cc(B(O)O)oc2ccccc12

{"atoms": ["O", "C", "C", "C", "B", "O", "O", "O", "C", "C", "C", "C", "C", "C", "H", "H", "H", "H", "H", "H", "H"],
 "positions": [[-2.5, 0.323, 5.408], [-1.322, 0.189, 3.341], [1.351, 1.262, 3.152], [2.727, 1.313, 0.828], [5.273, 2.135, 0.489], [6.384, 2.105, -1.704], [6.443, 3.325, 2.61], [1.489, 0.266, -1.336], [-0.927, -0.79, -1.17], [-1.789, -1.486, -3.443], [-4.264, -2.554, -3.714], [-5.861, -2.576, -1.47], [-4.799, -1.732, 0.716], [-2.315, -0.672, 0.825], [2.345, 2.017, 4.684], [8.165, 2.541, -1.825], [8.128, 3.748, 2.45], [-0.536, -1.459, -5.21], [-4.884, -3.223, -5.321], [-7.371, -3.231, -1.523], [-5.78, -1.652, 2.416]],
 "relaxed_positions": [[-2.44, 0.293, 5.29], [-1.255, 0.292, 3.307], [1.317, 1.249, 3.072], [2.583, 1.209, 0.858], [5.362, 2.215, 0.543], [6.454, 1.994, -1.766], [6.449, 3.227, 2.641], [1.566, 0.286, -1.316], [-0.837, -0.633, -1.27], [-1.778, -1.538, -3.563], [-4.204, -2.495, -3.643], [-5.705, -2.561, -1.461], [-4.755, -1.661, 0.792], [-2.299, -0.68, 0.917], [2.238, 2.015, 4.724], [8.146, 2.626, -1.89], [8.144, 3.826, 2.434], [-0.587, -1.467, -5.219], [-4.945, -3.2, -5.411], [-7.599, -3.318, -1.554], [-5.855, -1.682, 2.512]],
 "forces": [[0.021, -0.0124, -0.0552], [0.0132, 0.0324, 0.0286], [0.003, -0.0187, -0.0728], [-0.1598, -0.0618, 0.0377], [0.0866, 0.0645, 0.053], [0.0343, -0.0103, -0.0536], [-0.0556, -0.0298, -0.0099], [0.0199, 0.007, 0.0239], [0.1011, 0.0507, -0.0448], [-0.0435, -0.0537, -0.0988], [0.0486, 0.0559, 0.1216], [0.2716, 0.0964, -0.0255], [0.0225, 0.0189, -0.0091], [-0.0721, -0.0196, 0.1129], [0.0052, 0.0083, 0.0264], [-0.0172, -0.0012, 0.004], [0.0361, 0.0092, -0.0071], [-0.0176, 0.0029, 0.034], [-0.0295, -0.0312, -0.0837], [-0.2484, -0.1051, -0.0085], [-0.0194, -0.0022, 0.027]],
 "work": [[0.0041], [0.0016], [0.003], [0.0153], [0.0079], [0.0034], [0.0011], [0.0011], [0.0108], [0.0071], [0.0074], [0.0218], [0.0008], [0.0047], [0.0002], [0.0], [0.0007], [0.0003], [0.0043], [0.033], [0.0021]]}

Sum of the work: 0.1307 hartree. Energy above the relaxed shape: 0.1186 hartree

# CCC[C@@H](O)CC=[N+]=[N-]

{"atoms": ["C", "C", "C", "C", "O", "C", "C", "N", "N", "H", "H", "H", "H", "H", "H", "H", "H", "H", "H", "H", "H"],
 "positions": [[6.025, 1.845, -0.045], [3.749, 0.513, -1.133], [1.347, 0.926, 0.368], [-1.055, -0.322, -0.64], [-0.439, -2.954, -0.715], [-3.352, 0.228, 0.95], [-5.636, -1.016, -0.01], [-6.697, -2.76, 1.302], [-7.594, -4.366, 2.411], [7.668, 1.419, -1.161], [6.443, 1.098, 1.867], [5.769, 3.878, 0.124], [4.094, -1.456, -1.404], [3.297, 1.273, -3.068], [1.672, 0.228, 2.335], [1.039, 2.97, 0.591], [-1.312, 0.384, -2.576], [-2.11, -3.713, -1.255], [-2.929, -0.331, 2.881], [-3.597, 2.321, 1.003], [-6.555, -0.409, -1.758]],
 "relaxed_positions": [[6.046, 1.804, -0.066], [3.721, 0.544, -1.194], [1.378, 0.964, 0.418], [-0.968, -0.286, -0.642], [-0.511, -2.925, -0.71], [-3.298, 0.297, 0.958], [-5.636, -0.974, -0.018], [-6.701, -2.763, 1.281], [-7.603, -4.331, 2.451], [7.714, 1.486, -1.229], [6.44, 1.061, 1.814], [5.778, 3.84, 0.111], [4.04, -1.48, -1.394], [3.378, 1.284, -3.092], [1.697, 0.224, 2.321], [1.015, 2.99, 0.605], [-1.296, 0.412, -2.57], [-2.053, -3.731, -1.236], [-2.938, -0.334, 2.888], [-3.584, 2.341, 1.016], [-6.623, -0.428, -1.714]],
 "forces": [[-0.0002, -0.0099, 0.0185], [-0.0211, 0.021, -0.0289], [-0.0022, 0.0045, 0.0314], [0.0391, 0.0026, -0.0066], [-0.0538, -0.0098, -0.0138], [0.0136, 0.0256, 0.0088], [-0.0078, 0.0098, -0.0186], [-0.0065, -0.0099, -0.0028], [-0.0038, -0.0035, 0.0062], [0.008, 0.0033, -0.0064], [-0.0036, 0.005, -0.0076], [0.0, 0.0004, -0.0021], [0.0031, -0.0143, 0.0016], [0.0098, -0.0058, 0.0124], [-0.0044, 0.002, -0.0112], [-0.0013, -0.003, -0.003], [-0.0051, -0.0021, -0.0002], [0.0377, 0.0063, 0.0112], [-0.002, -0.0033, 0.0024], [-0.0001, -0.0122, -0.0012], [0.0007, -0.0067, 0.01]],
 "work": [[0.0], [0.0015], [0.0008], [0.0018], [0.0018], [0.0013], [0.0003], [0.0001], [0.0001], [0.0005], [0.0001], [0.0], [0.0001], [0.0002], [0.0], [0.0], [-0.0001], [0.0011], [0.0], [-0.0001], [0.0003]]}

Sum of the work: 0.0097 hartree. Energy above the relaxed shape: 0.0098 hartree

# CC(=O)Nc1ccc(OC(C)=O)o1

{"atoms": ["C", "C", "O", "N", "C", "C", "C", "C", "O", "C", "C", "O", "O", "H", "H", "H", "H", "H", "H", "H", "H", "H"],
 "positions": [[-3.416, -1.863, -3.675], [-3.159, -4.391, -2.269], [-4.814, -6.079, -2.396], [-0.969, -4.819, -0.983], [0.84, -2.961, -0.585], [3.192, -2.585, -1.578], [3.993, -0.273, -0.366], [2.165, 0.448, 1.25], [2.033, 2.336, 3.099], [0.394, 4.275, 2.332], [0.37, 6.172, 4.354], [-0.691, 4.247, 0.316], [0.341, -1.071, 1.231], [-5.109, -1.843, -4.735], [-1.813, -1.617, -4.921], [-3.342, -0.404, -2.253], [-0.955, -6.369, -0.011], [4.025, -3.629, -2.98], [5.812, 0.73, -0.604], [-0.555, 5.344, 6.046], [-0.871, 7.739, 3.757], [2.246, 6.828, 4.878]],
 "relaxed_positions": [[-3.343, -1.905, -3.665], [-3.159, -4.415, -2.343], [-4.776, -6.033, -2.433], [-0.955, -4.828, -0.991], [0.842, -2.988, -0.524], [3.144, -2.502, -1.532], [4.071, -0.26, -0.324], [2.228, 0.413, 1.309], [2.064, 2.34, 2.99], [0.413, 4.254, 2.329], [0.302, 6.178, 4.39], [-0.719, 4.264, 0.379], [0.258, -1.195, 1.268], [-5.104, -1.858, -4.709], [-1.754, -1.648, -4.945], [-3.291, -0.36, -2.302], [-0.93, -6.448, 0.01], [4.049, -3.597, -2.984], [5.82, 0.718, -0.641], [-0.486, 5.306, 6.078], [-0.87, 7.748, 3.795], [2.199, 6.821, 4.848]],
 "forces": [[0.0212, -0.0211, 0.0228], [-0.0493, -0.0276, -0.029], [0.0359, 0.0366, 0.0071], [0.0041, 0.0417, -0.0124], [0.0074, -0.0011, 0.0068], [-0.0401, 0.0451, 0.0465], [0.0513, 0.0154, -0.0118], [0.054, 0.041, 0.0176], [-0.0063, -0.0084, -0.0363], [0.007, -0.0167, -0.0216], [-0.0308, 0.0198, 0.0147], [0.0124, 0.0022, 0.0289], [-0.0757, -0.0687, -0.0106], [-0.0173, -0.0006, -0.0062], [0.0041, 0.0015, -0.0021], [-0.0025, 0.0102, 0.0003], [0.0024, -0.033, 0.0218], [0.0196, -0.0212, -0.0278], [-0.0169, -0.0103, 0.0003], [0.0095, 0.0024, -0.0091], [0.0111, -0.0048, 0.0027], [-0.0011, -0.0023, -0.0026]],
 "work": [[0.0013], [0.0014], [0.0014], [-0.0001], [0.0002], [0.0039], [0.0019], [0.0015], [0.0019], [0.0003], [0.0014], [0.0008], [0.0072], [-0.0001], [0.0001], [0.0002], [0.0016], [0.0], [0.0], [0.0001], [0.0], [0.0001]]}

Sum of the work: 0.0249 hartree. Energy above the relaxed shape: 0.0240 hartree

# CC#CC/C(=N/CN)OC

{"atoms": ["C", "C", "C", "C", "C", "N", "C", "N", "O", "C", "H", "H", "H", "H", "H", "H", "H", "H", "H", "H", "H", "H"],
 "positions": [[-7.499, 0.548, -1.808], [-5.14, 1.063, -0.827], [-2.991, 1.865, 0.118], [-0.455, 2.373, 1.223], [1.408, 0.354, 0.874], [2.442, -0.816, 2.424], [4.132, -2.918, 2.09], [4.897, -4.168, 4.243], [2.364, -0.288, -1.64], [1.404, 1.82, -3.431], [-7.389, -1.188, -2.709], [-8.781, 0.107, -0.766], [-7.977, 1.718, -3.165], [-0.572, 2.679, 3.097], [0.239, 4.25, 0.316], [3.548, -4.446, 0.649], [5.631, -2.314, 0.789], [5.709, -2.874, 5.588], [3.876, -5.252, 4.975], [-0.171, 2.134, -3.666], [2.809, 3.421, -3.206], [2.559, 0.786, -5.463]],
 "relaxed_positions": [[-7.426, 0.481, -1.794], [-4.962, 1.187, -0.775], [-2.935, 1.763, 0.092], [-0.463, 2.417, 1.148], [1.492, 0.386, 0.703], [2.311, -0.902, 2.542], [4.187, -2.853, 1.992], [5.096, -4.121, 4.233], [2.309, -0.067, -1.689], [1.699, 1.682, -3.642], [-7.294, -1.271, -2.864], [-8.784, 0.205, -0.275], [-8.151, 1.947, -3.044], [-0.599, 2.634, 3.185], [0.173, 4.217, 0.364], [3.366, -4.259, 0.73], [5.797, -2.019, 1.009], [5.845, -2.831, 5.428], [3.617, -4.9, 5.16], [-0.334, 1.891, -3.859], [2.562, 3.518, -3.283], [2.5, 0.891, -5.356]],
 "forces": [[0.1192, -0.0144, -0.0828], [0.183, 0.0684, 0.091], [-0.1185, -0.0525, -0.049], [-0.0094, 0.0377, -0.08], [-0.0052, 0.0287, -0.1465], [0.04, -0.0852, 0.1517], [-0.0048, -0.0147, -0.0754], [0.1521, 0.1372, -0.0151], [-0.0741, 0.0717, -0.0099], [0.4138, -0.1144, -0.0251], [0.0115, -0.0397, -0.0303], [-0.1536, -0.0288, 0.1421], [-0.0295, 0.065, -0.0625], [-0.0072, 0.0104, 0.0654], [-0.0083, -0.0309, 0.0162], [-0.0175, 0.0214, 0.0239], [0.0133, 0.0101, 0.0184], [-0.0209, -0.0345, -0.0287], [-0.112, -0.1073, 0.0721], [-0.2939, 0.0489, -0.0326], [-0.0297, -0.0123, 0.0043], [-0.0485, 0.0352, 0.0528]],
 "work": [[0.0043], [0.0229], [0.0], [0.0039], [0.0128], [0.01], [0.0031], [0.0184], [0.0102], [0.0716], [0.0045], [0.0337], [0.0062], [0.0027], [0.0012], [0.0046], [0.0046], [0.0001], [0.0023], [0.0212], [0.0029], [0.0061]]}

Sum of the work: 0.2472 hartree. Energy above the relaxed shape: 0.2449 hartree